Calculated enthalpies of isomers (isolated molecules, 298.15 K)

C15H19BO5 (±0.013 eV)

isomer	ΔH relative to the lowest isomer listed (eV)
COC(=O)[C@H]1CCCC[C@@H]1C(=O)c1ccccc1B(O)O	0.000
COC(=O)[C@H]1CCCC[C@H]1C(=O)c1ccccc1B(O)O	0.277

C6H8F4O (±0.009 eV)

isomer	ΔH relative to the lowest isomer listed (eV)
F[C@H]1CCC[C@H](C(F)(F)F)O1	0.000
F[C@H]1CCC[C@@H](C(F)(F)F)O1	0.125

C7H13BO2 (±0.02 eV)

isomer	ΔH relative to the lowest isomer listed (eV)
CC(C)[C@H]1C=C(B(O)O)C1	0.000
CC(C)(C)[C@H]1C=C1B(O)O	0.802
CC(=O)CBCCC(C)=O	2.339

C13H18N2O4 (±0.04 eV)

isomer	ΔH relative to the lowest isomer listed (eV)
O=C(O)OCc1ccc([C@H](O)[C@H]2CCCNC2)cn1	0.000
COC(=O)[C@H]1CC[C@H](Oc2ccncn2)[C@@H](OC)C1	0.567
CC(C)(C)c1nc(C(=O)O)cc(/C=N/O)c1CCO	1.438
C#C/C(=C/[C@]1(C)COC[C@@H]1C(N)=O)N(C)C(=O)OC	2.117
C=C([C@H]1C[C@@H](C(=O)O)[C@@H]1Oc1cnno1)C(C)(C)C	3.014
C#CC[C@H](CC(=O)CN)[C@@](C#N)(CO)O[C@@H]1CCO1	3.974

C10H16N4O2S3 (±0.013 eV)

isomer	ΔH relative to the lowest isomer listed (eV)
CS[C@H]1CNC[C@]1(SC)S(=O)(=O)Nc1ccncn1	0.000
CS[C@H]1CNC[C@@]1(SC)S(=O)(=O)Nc1ccncn1	0.071

C12H20O2 (±0.01 eV)

isomer	ΔH relative to the lowest isomer listed (eV)
C=C[C@H](C[C@@H](C=C)C(C)(C)C)C(=O)O	0.000
C=C[C@@H](C[C@@H](C=C)C(=O)O)C(C)(C)C	0.008

C6H9NO4 (±0.009 eV)

isomer	ΔH relative to the lowest isomer listed (eV)
O=C(O)[C@H]1CC[C@H]([N+](=O)[O-])C1	0.000
O=C(O)[C@H]1CC[C@@H]([N+](=O)[O-])C1	0.033

C5H6O3S (±0.008 eV)

isomer	ΔH relative to the lowest isomer listed (eV)
O=C[C@H]1COC(=O)[C@@H]1S	0.000
O=C[C@H]1COC(=O)[C@H]1S	0.036